A distorted molecule: computed positions (nm), displacements from the relaxed shape (nm), forces (kJ/mol/nm, ±9) and work on the way back, half of force times distance (kJ/mol); atoms in the order of the SMILES, hydrogens last

CC(=O)N[C@H]1C[C@H]1[N+](=O)[O-]:

| atom | x (nm) | y (nm) | z (nm) | dx (nm) | dy (nm) | dz (nm) | Fx (kJ/mol/nm) | Fy (kJ/mol/nm) | Fz (kJ/mol/nm) | work (kJ/mol) |
| --- | --- | --- | --- | --- | --- | --- | --- | --- | --- | --- |
| C1 | -0.2487 | 0.1336 | 0.0790 | -0.0033 | 0.0006 | -0.0001 | 1646 | -334 | 324 | 2.8 |
| C2 | -0.1359 | 0.0369 | 0.1162 | -0.0005 | 0.0008 | 0.0024 | 64 | -521 | -90 | 0.3 |
| O3 | -0.1094 | 0.0029 | 0.2308 | -0.0002 | -0.0013 | 0.0027 | -208 | 415 | -827 | 1.4 |
| N4 | -0.0686 | -0.0158 | 0.0066 | -0.0015 | -0.0015 | 0.0004 | -525 | 452 | 596 | -0.2 |
| C5 | 0.0439 | -0.0969 | 0.0223 | -0.0033 | -0.0014 | -0.0039 | 52 | -86 | 3439 | 6.7 |
| C6 | 0.1050 | -0.1681 | -0.0852 | -0.0029 | 0.0038 | 0.0004 | 803 | -3298 | -1829 | 7.8 |
| C7 | 0.1838 | -0.0588 | -0.0266 | -0.0004 | -0.0031 | 0.0012 | 1136 | 1853 | 57 | 3.1 |
| N8 | 0.1884 | 0.0666 | -0.1058 | -0.0031 | 0.0004 | 0.0012 | 699 | 207 | 203 | 0.9 |
| O9 | 0.1003 | 0.0860 | -0.1903 | -0.0036 | -0.0007 | 0.0004 | 499 | 26 | 448 | 0.8 |
| O10 | 0.2810 | 0.1450 | -0.0799 | -0.0029 | 0.0030 | 0.0033 | -1057 | -747 | -321 | 0.1 |
| H11 | -0.2097 | 0.2330 | 0.1003 | 0.0001 | -0.0011 | 0.0016 | -248 | 92 | 0 | 0.1 |
| H12 | -0.3300 | 0.1104 | 0.1431 | 0.0001 | -0.0036 | -0.0012 | -747 | 28 | 393 | 0.3 |
| H13 | -0.2743 | 0.1258 | -0.0250 | 0.0021 | -0.0002 | -0.0002 | -214 | 5 | -356 | 0.2 |
| H14 | -0.0823 | 0.0247 | -0.0834 | -0.0011 | -0.0014 | 0.0012 | -176 | 261 | -364 | 0.3 |
| H15 | 0.0499 | -0.1361 | 0.1289 | 0.0007 | 0.0011 | 0.0033 | -274 | 299 | -1565 | 2.5 |
| H16 | 0.0653 | -0.1555 | -0.1877 | -0.0016 | -0.0005 | -0.0036 | 364 | 119 | 780 | 1.7 |
| H17 | 0.1471 | -0.2719 | -0.0668 | -0.0003 | -0.0015 | -0.0004 | -709 | 1360 | -204 | 0.9 |
| H18 | 0.2759 | -0.0664 | 0.0360 | 0.0034 | 0.0021 | 0.0037 | -1105 | -130 | -684 | 3.3 |

Sum of the work: 33.1 kJ/mol. Energy above the relaxed shape: 33.5 kJ/mol